A relaxed molecule: calculated positions (Å); atoms in no particular order

C1: at (-0.427, 0.084, 0.221)
N2: at (0.816, -0.161, -0.421)
H3: at (-0.642, -0.724, 0.913)
H4: at (-1.213, 0.140, -0.526)
C5: at (1.840, -0.363, -0.949)
H6: at (-0.375, 1.022, 0.763)

SMILES: [C-]#[N+]C